Computed conformers (isolated molecules, atoms numbered as in the SMILES, hydrogens last, machine-learned potential, ±0.1 kcal/mol)

C=NC(=O)COC(C)=O:

conformer: shape | ΔE (kcal/mol)
1: C1-N2-C3-O4 -61°; N2-C3-C5-O6 -166°; C3-C5-O6-C7 67°; C5-O6-C7-C8 -175° | 0.00
2: C1-N2-C3-O4 63°; N2-C3-C5-O6 163°; C3-C5-O6-C7 -65°; C5-O6-C7-C8 176° | 0.01
3: C1-N2-C3-O4 -68°; N2-C3-C5-O6 -25°; C3-C5-O6-C7 -65°; C5-O6-C7-C8 -180° | 0.67
4: C1-N2-C3-O4 0°; N2-C3-C5-O6 -180°; C3-C5-O6-C7 -178°; C5-O6-C7-C8 180° | 3.74

16
C=NC(=O)COC(C)=O conformer 1, 0.00 kcal/mol
C 2.62 1.57 0.77
N 2.14 1.40 -0.40
C 1.28 0.30 -0.58
O 1.60 -0.85 -0.40
C -0.07 0.72 -1.12
O -1.02 -0.32 -1.00
C -1.33 -0.62 0.28
C -2.25 -1.79 0.36
O -0.90 0.01 1.22
H 2.35 0.92 1.60
H 3.31 2.39 0.94
H -0.40 1.62 -0.60
H 0.03 0.93 -2.18
H -3.04 -1.70 -0.38
H -1.67 -2.69 0.13
H -2.66 -1.87 1.36

16
C=NC(=O)COC(C)=O conformer 2, 0.01 kcal/mol
C 1.04 -2.80 0.81
N 1.35 -2.18 -0.25
C 1.21 -0.78 -0.23
O 1.83 -0.05 0.49
C 0.25 -0.29 -1.31
O -0.18 1.03 -1.03
C -0.93 1.12 0.09
C -1.28 2.54 0.39
O -1.24 0.16 0.74
H 1.16 -3.88 0.84
H 0.65 -2.29 1.69
H 0.78 -0.25 -2.26
H -0.59 -0.98 -1.38
H -2.05 2.57 1.15
H -0.38 3.04 0.77
H -1.60 3.06 -0.51

16
C=NC(=O)COC(C)=O conformer 3, 0.67 kcal/mol
C -0.14 1.96 -1.25
N -1.07 1.11 -1.10
C -0.90 -0.17 -1.63
O -0.86 -0.40 -2.82
C -0.93 -1.31 -0.63
O -0.59 -0.93 0.70
C 0.68 -0.51 0.85
C 0.97 -0.13 2.27
O 1.46 -0.45 -0.07
H 0.81 1.70 -1.72
H -0.29 2.97 -0.90
H -0.27 -2.09 -0.99
H -1.95 -1.68 -0.57
H 0.57 -0.87 2.95
H 2.04 -0.01 2.40
H 0.47 0.82 2.48

16
C=NC(=O)COC(C)=O conformer 4, 3.74 kcal/mol
C -3.28 -1.82 -0.34
N -2.58 -0.76 -0.42
C -1.19 -0.94 -0.08
O -0.69 -1.97 0.25
C -0.47 0.37 -0.20
O 0.89 0.19 0.13
C 1.63 1.32 0.09
C 3.05 1.03 0.47
O 1.18 2.39 -0.20
H -2.85 -2.77 -0.03
H -4.34 -1.76 -0.58
H -0.95 1.10 0.45
H -0.59 0.75 -1.22
H 3.46 0.26 -0.18
H 3.09 0.66 1.49
H 3.64 1.94 0.38

C=C([C@]1(C)CC[C@@](O)(C(C)(C)Br)C1)[Si](C)(C)C:

1: C1-C2-C3-C4 124°; C6-C7-O8-H27 -56°; C6-C7-C9-C10 175°; C1-C2-Si14-C15 -90° | 0.00
2: C1-C2-C3-C4 4°; C6-C7-O8-H27 68°; C6-C7-C9-C10 179°; C1-C2-Si14-C15 5° | 0.56
3: C1-C2-C3-C4 -94°; C6-C7-O8-H27 -175°; C6-C7-C9-C10 -61°; C1-C2-Si14-C15 -109° | 0.62
4: C1-C2-C3-C4 -94°; C6-C7-O8-H27 67°; C6-C7-C9-C10 -176°; C1-C2-Si14-C15 10° | 0.63
5: C1-C2-C3-C4 119°; C6-C7-O8-H27 -174°; C6-C7-C9-C10 64°; C1-C2-Si14-C15 31° | 0.70

CCN1NCC[C@]1(P(C)C)C(F)(F)F:

1: C1-C2-N3-N4 -69°; C6-C7-P8-C9 42°; C6-C7-C11-F12 174° | 0.00
2: C1-C2-N3-N4 -72°; C6-C7-P8-C9 -89°; C6-C7-C11-F12 173° | 1.50
3: C1-C2-N3-N4 -68°; C6-C7-P8-C9 166°; C6-C7-C11-F12 178° | 1.95
4: C1-C2-N3-N4 -70°; C6-C7-P8-C9 -71°; C6-C7-C11-F12 63° | 2.00
5: C1-C2-N3-N4 -147°; C6-C7-P8-C9 59°; C6-C7-C11-F12 -57° | 4.51

CN(c1ncccc1C(=O)N1CCC[C@H](NN)C1)[C@H]1CC[C@H](Cl)N1:

1: C1-N2-C3-N4 14°; C7-C8-C9-O10 -119°; C8-C9-N11-C12 -165°; C14-C15-N16-N17 63°; C15-N16-N17-H39 146°; hydrogen bond N24-H···O10 2.07 Å | 0.00
2: C1-N2-C3-N4 151°; C7-C8-C9-O10 115°; C8-C9-N11-C12 -26°; C14-C15-N16-N17 175°; C15-N16-N17-H39 -152° | 7.86
3: C1-N2-C3-N4 -136°; C7-C8-C9-O10 59°; C8-C9-N11-C12 5°; C14-C15-N16-N17 66°; C15-N16-N17-H39 -157° | 8.37
4: C1-N2-C3-N4 -9°; C7-C8-C9-O10 112°; C8-C9-N11-C12 179°; C14-C15-N16-N17 67°; C15-N16-N17-H39 -82° | 11.64
5: C1-N2-C3-N4 101°; C7-C8-C9-O10 -75°; C8-C9-N11-C12 2°; C14-C15-N16-N17 -60°; C15-N16-N17-H39 -87° | 12.28

CN(c1ncccc1C(=O)N1CCC[C@H](NN)C1)[C@@H]1CC[C@H](Cl)N1:

1: C1-N2-C3-N4 -24°; C7-C8-C9-O10 -88°; C8-C9-N11-C12 -177°; C14-C15-N16-N17 53°; C15-N16-N17-H39 144°; hydrogen bond N24-H···O10 2.30 Å | 0.00
2: C1-N2-C3-N4 146°; C7-C8-C9-O10 115°; C8-C9-N11-C12 -19°; C14-C15-N16-N17 71°; C15-N16-N17-H39 -87° | 4.84
3: C1-N2-C3-N4 -130°; C7-C8-C9-O10 60°; C8-C9-N11-C12 175°; C14-C15-N16-N17 169°; C15-N16-N17-H39 84°; hydrogen bond N24-H···N4 2.20 Å | 5.38
4: C1-N2-C3-N4 136°; C7-C8-C9-O10 -52°; C8-C9-N11-C12 178°; C14-C15-N16-N17 63°; C15-N16-N17-H39 -156° | 7.75
5: C1-N2-C3-N4 137°; C7-C8-C9-O10 -65°; C8-C9-N11-C12 -172°; C14-C15-N16-N17 167°; C15-N16-N17-H39 -37° | 7.94

C#CCNC(=O)c1cccc(OC)c1:

1: C2-C3-N4-C5 179°; C3-N4-C5-O6 -4°; N4-C5-C7-C8 21°; C10-C11-O12-C13 179° | 0.00
2: C2-C3-N4-C5 124°; C3-N4-C5-O6 5°; N4-C5-C7-C8 -23°; C10-C11-O12-C13 180° | 0.39
3: C2-C3-N4-C5 -107°; C3-N4-C5-O6 -7°; N4-C5-C7-C8 23°; C10-C11-O12-C13 179° | 0.40
4: C2-C3-N4-C5 -176°; C3-N4-C5-O6 4°; N4-C5-C7-C8 158°; C10-C11-O12-C13 0° | 0.79